Computed positions (Å) and forces (eV/Å, ±0.009), one bond to hydrogen stretched or pressed. Atoms in the order of the SMILES, hydrogens last

molecule,bond,relaxed length (Å),length (Å),"force on H, away from its neighbour (eV/Å)",energy above the relaxed shape (eV)
CN(C)[C@H]1O[C@@H]1c1ccc(F)cc1,C13–H25,1.080,0.951,6.667,0.379
C=COC/C=C\CC,C8–H20,1.089,0.958,6.396,0.367

CN(C)[C@H]1O[C@@H]1c1ccc(F)cc1

atom x y z Fx Fy Fz
C1 -3.048 -1.135 -1.491 -0.020 0.008 -0.009
N2 -2.135 -1.223 -0.359 0.013 -0.001 0.003
C3 -2.840 -1.084 0.904 -0.032 0.005 -0.003
C4 -1.035 -0.363 -0.536 -0.018 -0.003 -0.017
O5 -1.175 1.059 -0.271 0.017 0.019 -0.020
C6 -0.281 0.280 0.539 0.023 -0.001 0.023
C7 1.170 0.568 0.403 0.083 -0.057 0.093
C8 2.061 0.112 1.371 -0.033 -0.019 0.038
C9 3.426 0.343 1.247 -0.009 0.004 -0.008
C10 3.875 1.043 0.143 0.031 0.029 -0.028
F11 5.192 1.278 0.018 -0.004 -0.008 0.003
C12 3.017 1.521 -0.830 0.035 -0.056 0.100
C13 1.655 1.277 -0.693 4.145 -2.226 4.366
H14 -3.568 -0.169 -1.533 0.008 -0.014 0.000
H15 -3.790 -1.928 -1.416 0.012 0.007 0.001
H16 -2.492 -1.270 -2.417 -0.002 0.002 0.003
H17 -3.233 -0.072 1.058 0.006 -0.007 0.000
H18 -2.186 -1.344 1.732 0.010 -0.005 0.005
H19 -3.675 -1.782 0.906 0.011 0.004 0.003
H20 -0.505 -0.554 -1.463 0.002 -0.006 0.002
H21 -0.622 0.140 1.559 0.001 0.001 -0.004
H22 1.689 -0.426 2.233 0.010 -0.003 0.002
H23 4.132 -0.002 1.988 0.002 -0.002 -0.001
H24 3.413 2.076 -1.667 -0.005 0.001 -0.007
H25 1.041 1.609 -1.339 -4.284 2.329 -4.546

C=COC/C=C\CC

atom x y z Fx Fy Fz
C1 -2.309 1.612 -2.126 -0.026 0.000 -0.006
C2 -2.734 1.071 -0.982 0.029 0.010 -0.009
O3 -1.998 0.739 0.102 -0.004 -0.012 0.010
C4 -0.602 1.003 0.003 -0.008 0.014 -0.004
C5 0.024 0.597 1.293 -0.003 -0.004 -0.005
C6 1.100 -0.179 1.441 0.000 -0.012 0.041
C7 1.907 -0.850 0.373 0.135 0.053 0.012
C8 1.974 -2.359 0.593 5.580 2.399 0.304
H9 -1.279 1.859 -2.324 0.004 -0.002 -0.001
H10 -3.038 1.814 -2.894 0.013 0.002 0.004
H11 -3.775 0.836 -0.816 -0.016 -0.004 0.007
H12 -0.190 0.461 -0.850 0.005 -0.004 -0.001
H13 -0.460 2.074 -0.176 0.002 0.004 -0.005
H14 -0.457 0.999 2.176 0.000 -0.001 0.004
H15 1.437 -0.369 2.456 -0.005 0.009 -0.029
H16 2.921 -0.441 0.390 -0.036 0.014 -0.012
H17 1.504 -0.637 -0.615 -0.004 -0.004 -0.008
H18 2.394 -2.591 1.572 0.090 0.050 -0.023
H19 2.596 -2.839 -0.161 0.101 0.046 0.011
H20 1.099 -2.746 0.551 -5.856 -2.556 -0.292